Bond lengths and angles (computed, gas phase, atoms numbered as in the SMILES, hydrogens last):

C[C@@]1(B(O)O)SC[C@@H](F)CN(B(O)O)[C@]1(C[N+](=O)[O-])OCCN:

bond	length (Å)
C1-C2	1.549
C2-B3	1.629
B3-O4	1.355
B3-O5	1.355
C2-S6	1.824
S6-C7	1.799
C7-C8	1.510
C8-F9	1.395
C8-C10	1.519
C10-N11	1.462
N11-B12	1.444
B12-O13	1.371
B12-O14	1.363
N11-C15	1.449
C15-C16	1.549
C16-N17	1.487
N17=O18	1.222
N17-O19	1.223
C15-O20	1.422
O20-C21	1.436
C21-C22	1.513
C22-N23	1.457
C15-C2	1.580

angle	value (degrees)
C1-C2-B3	101.1
C1-C2-S6	110.3
C1-C2-C15	114.5
B3-C2-S6	105.0
B3-C2-C15	112.7
S6-C2-C15	112.4
C2-B3-O4	123.8
C2-B3-O5	119.6
O4-B3-O5	116.3
C2-S6-C7	104.6
S6-C7-C8	113.0
C7-C8-F9	106.6
C7-C8-C10	114.9
F9-C8-C10	107.1

C[C@@]1(B(O)O)SC[C@H](F)CN(B(O)O)[C@@]1(C[N+](=O)[O-])OCCN:

bond	length (Å)
C1-C2	1.535
C2-B3	1.617
B3-O4	1.361
B3-O5	1.357
C2-S6	1.832
S6-C7	1.806
C7-C8	1.514
C8-F9	1.399
C8-C10	1.524
C10-N11	1.474
N11-B12	1.427
B12-O13	1.380
B12-O14	1.369
N11-C15	1.466
C15-C16	1.551
C16-N17	1.488
N17=O18	1.222
N17-O19	1.221
C15-O20	1.411
O20-C21	1.429
C21-C22	1.517
C22-N23	1.454
C15-C2	1.610

angle	value (degrees)
C1-C2-B3	108.1
C1-C2-S6	109.8
C1-C2-C15	112.6
B3-C2-S6	97.6
B3-C2-C15	116.3
S6-C2-C15	111.3
C2-B3-O4	123.9
C2-B3-O5	117.5
O4-B3-O5	118.2
C2-S6-C7	103.3
S6-C7-C8	113.6
C7-C8-F9	107.5
C7-C8-C10	115.3
F9-C8-C10	104.6